## Reaction energies (computed, gas phase, 298.15 K, ±4 kJ/mol)

reaction: reaction enthalpy (kJ/mol)
- CS(=O)(=O)C1CCC=C1c1ccc(N)cc1 + [H][H] (hydrogen) ⇌ CS(=O)(=O)C1CCCC1c1ccc(N)cc1: -100
- CS(=O)(=O)C1CCC=C1c1ccc(N)cc1 + O (water) ⇌ CS(=O)(=O)C1CCCC1(O)c1ccc(N)cc1: -23
- CS(=O)(=O)C1CCC=C1c1ccc(N)cc1 + ClCl (chlorine) ⇌ CS(=O)(=O)C1CCC=C1c1ccc(N)cc1Cl + Cl (hydrogen chloride): -122
- CS(=O)(=O)C1CCC=C1c1ccc(N)cc1 + O (water) ⇌ CS(=O)(=O)C1CCC(O)C1c1ccc(N)cc1: -27
- COc1ccc(CO[SiH2]c2ccc(F)cc2)cc1 + ClCl (chlorine) ⇌ COc1ccc(C(Cl)O[SiH2]c2ccc(F)cc2)cc1 + Cl (hydrogen chloride): -129
- COc1ccc(CO[SiH2]c2ccc(F)cc2)cc1 + O[N+](=O)[O-] (nitric acid) ⇌ COc1ccc(CO[SiH2]c2ccc(F)c([N+](=O)[O-])c2)cc1 + O (water): -108
- COc1ccc(CO[SiH2]c2ccc(F)cc2)cc1 + ClCl (chlorine) ⇌ Fc1ccc([SiH2]OCc2ccc(OCCl)cc2)cc1 + Cl (hydrogen chloride): -124
- COc1ccc(CO[SiH2]c2ccc(F)cc2)cc1 + O[N+](=O)[O-] (nitric acid) ⇌ COc1ccc(CO[SiH2]c2ccc(F)cc2)c([N+](=O)[O-])c1 + O (water): -120